Effects of one substituent (calculated, gas phase, 298.15 K, ±0.6 kcal/mol):

**Bond dissociation enthalpy**

substituent: molecule | product | bond dissociation enthalpy (kcal/mol)
- bromo: 3-bromopyridine, Brc1cccnc1 | Brc1[c]ccnc1 + [H] | 113.4
- trifluoromethyl: 3-trifluoromethylpyridine, FC(F)(F)c1cccnc1 | FC(F)(F)c1[c]ccnc1 + [H] | 113.5
- formyl: 3-formylpyridine, O=Cc1cccnc1 | O=Cc1[c]ccnc1 + [H] | 113.2
- amino: 3-aminopyridine, Nc1cccnc1 | Nc1[c]ccnc1 + [H] | 112.5
- fluoro: 3-fluoropyridine, Fc1cccnc1 | Fc1[c]ccnc1 + [H] | 114.6

**Hydrolysis of the C(=O)-N bond with O**

substituent: molecule | product | reaction enthalpy (kcal/mol)
- methoxycarbonyl: COC(=O)CNC(=O)CC(=O)OC | COC(=O)CC(=O)O + COC(=O)CN | 7.7
- acetyl: COC(=O)CC(=O)NCC(C)=O | CC(=O)CN + COC(=O)CC(=O)O | 8.5
- bromo: COC(=O)CC(=O)NCBr | COC(=O)CC(=O)O + NCBr | 4.6
- 4-chlorophenyl: COC(=O)CC(=O)NCc1ccc(Cl)cc1 | COC(=O)CC(=O)O + NCc1ccc(Cl)cc1 | 9.4
- cyclopropyl: COC(=O)CC(=O)NCC1CC1 | COC(=O)CC(=O)O + NCC1CC1 | 9.4

**Loss of hydrogen from the alcohol**

- vinyl: C=CCOC(=O)C(O)CC | C=CCOC(=O)C(=O)CC + [H][H] | 21.2
- methoxy: CCC(O)C(=O)OCOC | CCC(=O)C(=O)OCOC + [H][H] | 21.8
- amino: CCC(O)C(=O)OCN | CCC(=O)C(=O)OCN + [H][H] | 22.5
- cyano: CCC(O)C(=O)OCC#N | CCC(=O)C(=O)OCC#N + [H][H] | 21.4
- methoxycarbonyl: CCC(O)C(=O)OCC(=O)OC | CCC(=O)C(=O)OCC(=O)OC + [H][H] | 21.9